Calculated forces (meV/Å, ±9) and positions (Å), distorted molecules. Atoms in the order of the SMILES, hydrogens last

**NC(=O)/C=C\C=C/C1CC1**

Energy above the relaxed shape: 8999 meV

atom,Fx (meV/Å),Fy (meV/Å),Fz (meV/Å),x (Å),y (Å),z (Å)
N1,-10396,7591,-6158,-1.842,-0.244,3.007
C2,13550,-9891,7254,-0.735,-0.454,3.376
O3,-975,3259,-1914,-0.514,-1.325,4.364
C4,-1938,1841,1338,0.565,-0.448,2.554
C5,11604,1505,3983,0.460,-0.242,1.231
C6,-9334,-2167,2266,-0.330,-0.398,0.239
C7,1615,-786,-11808,-0.390,0.057,-0.919
C8,-5478,813,-35,0.951,0.288,-1.830
C9,7294,-491,2052,0.535,1.166,-3.077
C10,-13572,7203,5464,1.103,-0.322,-3.295
H11,-238,-1907,-26,-1.847,0.696,2.488
H12,-358,-1073,1253,-2.652,-0.155,3.569
H13,-1389,316,-1298,1.491,-0.510,3.206
H14,-3485,-1285,1234,1.769,0.115,0.764
H15,1551,-226,500,-1.422,-0.681,0.481
H16,2106,1573,1877,-1.304,-0.344,-1.636
H17,692,277,-934,1.741,0.501,-1.128
H18,-1149,-2325,-889,1.192,2.146,-3.089
H19,-3877,408,-430,-0.418,1.306,-3.316
H20,16771,-1098,-2189,1.948,-0.340,-3.330
H21,-2994,-3538,-1541,0.467,-1.014,-3.548

**CN(/C=C/c1cccs1)CC=O**

Energy above the relaxed shape: 1830 meV

atom,Fx (meV/Å),Fy (meV/Å),Fz (meV/Å),x (Å),y (Å),z (Å)
C1,-1349,3287,-4614,-0.557,2.561,1.849
N2,988,-1444,3706,0.043,1.918,0.656
C3,412,-1328,1091,-0.051,0.556,0.746
C4,153,-3524,4464,-0.091,-0.281,-0.294
C5,-410,1096,534,-0.060,-1.772,-0.153
C6,-1,-2618,-1686,-0.117,-2.644,-1.186
C7,179,5093,6217,-0.134,-4.096,-0.831
C8,-215,5375,-5200,-0.114,-4.226,0.616
S9,183,-1745,-789,-0.097,-2.582,1.378
C10,-1083,-2077,-1042,0.024,2.513,-0.609
C11,-1358,1015,196,1.273,2.157,-1.459
O12,873,-408,892,1.193,2.244,-2.665
H13,835,-1591,2180,-0.401,2.100,2.741
H14,600,269,768,-1.654,2.578,1.612
H15,-446,-1079,259,-0.188,3.627,1.867
H16,-114,1432,-1532,-0.014,0.039,1.778
H17,-88,1894,-5147,-0.102,-0.060,-1.238
H18,55,21,1191,-0.143,-2.363,-2.267
H19,-57,-2823,-2475,-0.160,-4.878,-1.446
H20,125,-3310,2326,-0.054,-5.030,1.190
H21,771,988,-5,-0.882,2.092,-1.152
H22,-98,1625,-537,-0.045,3.539,-0.400
H23,42,-147,-798,2.154,1.937,-0.809